Distorted molecules: computed positions (Å), displacements from the relaxed shape (Å), forces (meV/Å, ±9) and work on the way back, half of force times distance (meV); atoms in the order of the SMILES, hydrogens last

C=CC1=CCC1

14
positions, displacements, forces, work
C 0.134 2.415 0.270 0.000 0.000 0.000 -33 -689 -34 0
C -0.207 1.482 -0.627 0.000 0.000 0.000 -264 -2095 -655 0
C -0.161 -0.068 -0.439 -0.033 -0.133 -0.084 3207 14344 8212 1352
C -0.403 -1.049 -1.064 0.000 0.000 0.000 -2514 -10411 -6464 0
C -0.010 -1.992 0.052 0.000 0.000 0.000 50 -1040 95 0
C 0.310 -0.704 0.878 0.000 0.000 0.000 -305 -382 -720 0
H 0.065 3.468 0.043 0.000 0.000 0.000 -13 -28 -50 0
H 0.486 2.136 1.254 0.000 0.000 0.000 16 2 38 0
H -0.559 1.774 -1.609 0.000 0.000 0.000 -14 234 -38 0
H -0.771 -1.214 -2.066 0.000 0.000 0.000 -4 -100 -11 0
H -0.814 -2.604 0.459 0.000 0.000 0.000 -13 -26 -20 0
H 0.852 -2.628 -0.149 0.000 0.000 0.000 -25 -16 -17 0
H 1.357 -0.587 1.152 0.000 0.000 0.000 -18 106 -165 0
H -0.311 -0.562 1.761 0.000 0.000 0.000 -69 100 -167 0

Sum of the work: 1352 meV. Energy above the relaxed shape: 1213 meV

CO[C@@](O)(CC(N)=O)C(F)F

20
positions, displacements, forces, work
C 0.398 1.828 1.488 0.030 -0.016 -0.004 -694 951 -508 17
O 0.528 0.898 0.425 0.014 -0.042 0.020 163 802 -441 20
C -0.285 -0.228 0.493 -0.053 0.020 -0.013 2914 -2052 -2550 81
O -1.590 0.002 0.571 -0.005 0.024 -0.133 6282 -2842 16595 1153
C 0.018 -1.030 -0.837 -0.041 -0.029 -0.049 964 1665 720 62
C -0.479 -0.162 -1.998 -0.023 0.035 -0.039 8077 -4638 1531 204
N 0.405 -0.003 -2.977 0.006 0.012 0.009 894 1035 -2698 3
O -1.532 0.222 -2.009 0.071 -0.011 -0.026 -9853 3918 -529 364
C 0.238 -1.068 1.672 0.029 -0.007 -0.054 -2135 916 191 39
F -0.284 -2.285 1.628 0.020 0.027 -0.030 -657 -1488 -189 24
F 1.547 -1.218 1.752 -0.011 -0.037 0.009 1081 411 -425 15
H 0.922 1.473 2.361 -0.013 -0.035 -0.001 247 12 376 2
H -0.693 1.958 1.738 -0.013 -0.012 -0.018 1102 210 -239 6
H 0.878 2.784 1.118 0.104 -0.009 -0.037 -779 -1099 570 46
H -1.972 0.151 -0.101 -0.014 -0.032 0.071 -7628 3106 -14871 524
H 1.085 -1.180 -0.930 -0.042 0.012 -0.071 299 -25 212 14
H -0.427 -1.995 -0.776 0.046 -0.045 -0.006 -708 -495 -212 5
H 0.135 0.519 -3.834 0.035 -0.043 -0.083 280 -601 1274 35
H 1.369 -0.239 -2.873 0.001 0.008 0.024 66 -100 86 -1
H -0.154 -0.594 2.544 -0.033 0.013 -0.114 82 314 1110 63

Sum of the work: 2677 meV. Energy above the relaxed shape: 2326 meV

CC(=O)O[C@@H](Cl)CCc1ccncc1

26
positions, displacements, forces, work
C -0.939 -2.618 0.687 -0.045 -0.086 -0.102 2077 5796 2928 445
C -1.538 -1.288 0.246 0.102 0.057 -0.026 -3282 -1909 -2748 186
O -2.453 -1.389 -0.628 -0.008 -0.053 -0.010 2975 1801 2830 74
O -1.122 -0.093 0.858 0.137 0.130 -0.091 -343 -4613 -658 293
C -1.883 0.950 0.479 -0.011 -0.034 -0.093 2239 3370 2582 190
Cl -3.224 1.190 1.590 0.009 -0.118 -0.101 -479 30 180 13
C -0.846 2.124 0.602 0.004 0.030 -0.050 -3526 -711 409 28
C 0.037 2.152 -0.512 -0.106 0.083 0.006 3692 -2773 -2034 317
C 1.019 0.839 -0.433 0.029 0.010 0.163 -5114 -45 -7365 675
C 0.870 0.005 -1.576 0.047 0.110 0.037 -1096 -261 -787 55
C 1.674 -1.169 -1.630 0.062 0.082 -0.008 -1575 -774 -1243 76
N 2.516 -1.623 -0.763 -0.024 -0.101 -0.061 1513 3511 3261 295
C 2.728 -0.558 0.251 0.025 0.056 -0.015 5867 -11347 -468 241
C 1.995 0.429 0.371 0.028 -0.129 0.011 -1751 9672 5167 620
H -1.268 -3.365 0.125 -0.063 0.053 -0.122 -1336 -2935 -2146 -95
H -1.171 -2.634 1.743 -0.081 0.015 -0.110 -199 -706 327 15
H 0.126 -2.421 0.662 -0.049 -0.053 0.001 486 -654 -159 -5
H -2.224 0.902 -0.466 0.095 0.022 -0.054 -1480 -567 -3052 -6
H -1.441 2.996 0.577 -0.061 -0.048 -0.065 -465 1292 730 41
H -0.362 1.900 1.511 -0.029 -0.114 -0.097 581 490 1226 96
H 0.876 2.790 -0.406 0.082 -0.149 0.013 140 1956 128 139
H -0.438 2.297 -1.551 -0.032 0.109 -0.097 849 -592 1670 127
H 0.042 0.072 -2.448 -0.040 0.026 -0.064 2046 294 2332 112
H 1.497 -1.925 -2.376 0.010 0.064 0.028 -386 204 -796 7
H 3.474 -0.917 1.064 0.011 -0.077 0.060 -1171 1051 -1660 97
H 2.252 1.232 1.162 0.103 -0.012 -0.014 -257 -1581 -651 -1

Sum of the work: 4032 meV. Energy above the relaxed shape: 4095 meV

N#C[C@@H]1CC[C@H](C(=O)O)C1

19
positions, displacements, forces, work
N 2.739 -0.722 2.627 0.000 0.000 0.000 -11 -4 -2 0
C 1.747 -0.745 2.032 0.000 0.000 0.000 12 22 7 0
C 0.507 -0.759 1.263 0.000 0.000 0.000 -5 -17 -31 0
C 0.615 -1.476 -0.086 0.000 0.000 0.000 -12 31 -12 0
C -0.678 -1.052 -0.780 0.000 0.000 0.000 44 -122 -43 0
C -0.914 0.403 -0.339 0.000 0.000 0.000 402 -88 -698 0
C -0.602 1.397 -1.427 0.000 0.000 0.000 3020 -676 -6085 0
O 0.108 1.090 -2.785 0.164 -0.071 -0.313 -4222 2025 8059 1679
O -0.985 2.641 -1.070 0.000 0.000 0.000 756 -1450 -1051 0
C 0.032 0.648 0.870 0.000 0.000 0.000 89 55 57 0
H -0.258 -1.249 1.868 0.000 0.000 0.000 -9 -5 12 0
H 0.723 -2.552 0.015 0.000 0.000 0.000 -11 -10 3 0
H 1.481 -1.092 -0.627 0.000 0.000 0.000 -5 6 -12 0
H -1.502 -1.674 -0.433 0.000 0.000 0.000 -28 -4 30 0
H -0.618 -1.135 -1.861 0.000 0.000 0.000 7 48 7 0
H -1.947 0.569 -0.039 0.000 0.000 0.000 -46 90 -82 0
H -0.724 3.225 -1.794 0.000 0.000 0.000 47 101 -132 0
H 0.896 1.239 0.565 0.000 0.000 0.000 -2 -5 -14 0
H -0.457 1.175 1.685 0.000 0.000 0.000 -22 2 -14 0

Sum of the work: 1679 meV. Energy above the relaxed shape: 2524 meV

N#C/C=C\C=C\Cc1ccccc1

24
positions, displacements, forces, work
N -4.572 -1.315 -2.551 0.043 -0.036 -0.026 -5288 -708 1979 127
C -3.521 -1.177 -2.891 0.051 -0.027 0.121 6768 1010 -3285 40
C -2.161 -0.984 -3.574 0.123 0.005 0.036 -21110 -724 -5433 1398
C -1.207 -1.023 -2.997 -0.053 -0.052 -0.118 20720 887 15421 1482
C -1.157 -1.083 -1.423 -0.057 0.029 0.018 5241 766 -578 143
C 0.129 -0.935 -0.713 0.075 0.146 0.046 -7514 -3957 456 560
C 0.142 -1.440 0.808 -0.017 -0.243 0.079 922 12283 -6766 1767
C 0.680 0.034 1.336 -0.109 0.000 -0.001 7228 -5384 2983 395
C 0.244 1.266 1.309 0.105 0.000 0.058 -5609 -1492 -2451 366
C 0.758 2.349 1.860 0.045 -0.059 0.067 -1494 6197 -81 219
C 1.965 2.316 2.461 0.014 -0.020 0.036 -1555 1330 -821 39
C 2.574 1.113 2.428 -0.033 -0.002 -0.085 5746 -806 3995 264
C 2.104 -0.049 2.033 0.077 -0.020 0.063 -6488 -357 -3672 362
H -2.236 -0.888 -4.524 0.024 -0.009 0.160 -701 668 -6142 503
H -0.203 -0.775 -3.391 0.012 0.066 0.010 -687 -585 -106 24
H -2.074 -1.150 -0.886 -0.037 0.096 0.026 -558 -268 315 -2
H 0.970 -0.942 -1.281 -0.014 -0.006 0.020 2532 274 -1277 31
H -0.717 -1.334 1.184 0.118 0.025 0.034 -6950 -895 2569 378
H 0.766 -2.069 1.063 -0.001 -0.001 0.077 5712 -6362 2311 -89
H -0.761 1.291 0.902 0.060 -0.036 0.148 -234 742 -362 47
H 0.105 3.398 1.678 -0.092 0.042 -0.043 2030 -2890 868 173
H 2.283 3.231 2.846 -0.116 0.006 0.000 1250 796 802 70
H 3.544 0.978 3.038 -0.023 -0.072 0.034 -1138 670 -1103 30
H 2.505 -1.005 2.091 -0.034 -0.026 0.047 1175 -1195 377 -4

Sum of the work: 8322 meV. Energy above the relaxed shape: 8052 meV